## Computed conformers (isolated molecules, atoms numbered as in the SMILES, hydrogens last, machine-learned potential, ±0.1 kcal/mol)

### C(=N/[C@H]1CCS[C@H]2CCS[C@@H]12)/[C@H]1CC[C@@H]2CCCC[C@@H]2C1

conformer: shape, ΔE (kcal/mol)
- 1: C1-N2-C3-C4 137°; N2-C1-C12-C13 148°, 0.00
- 2: C1-N2-C3-C4 133°; N2-C1-C12-C13 142°, 1.12
- 3: C1-N2-C3-C4 131°; N2-C1-C12-C13 147°, 1.14

### C(=N/[C@H]1CCc2c1ccc1c2CCNC1)/c1cccnc1

- 1: C1-N2-C3-C4 140°; N2-C1-C16-C17 39°, 0.00
- 2: C1-N2-C3-C4 139°; N2-C1-C16-C17 -143°, 0.30
- 3: C1-N2-C3-C4 113°; N2-C1-C16-C17 138°, 0.94
- 4: C1-N2-C3-C4 113°; N2-C1-C16-C17 -48°, 1.08

### C(=N/[C@H]1CCc2ncccc2C1)/c1ccc2ccccc2c1

- 1: C1-N2-C3-C4 110°; N2-C1-C13-C14 -43°, 0.00
- 2: C1-N2-C3-C4 124°; N2-C1-C13-C14 50°, 0.26
- 3: C1-N2-C3-C4 132°; N2-C1-C13-C14 -138°, 1.06
- 4: C1-N2-C3-C4 113°; N2-C1-C13-C14 -45°, 1.10
- 5: C1-N2-C3-C4 129°; N2-C1-C13-C14 47°, 1.22

### C(=N\[C@H]1CCc2ncccc2C1)/c1ccc2ccccc2c1

- 1: C1-N2-C3-C4 121°; N2-C1-C13-C14 0°, 0.00
- 2: C1-N2-C3-C4 118°; N2-C1-C13-C14 1°, 0.58
- 3: C1-N2-C3-C4 120°; N2-C1-C13-C14 0°, 0.59
- 4: C1-N2-C3-C4 114°; N2-C1-C13-C14 -2°, 0.59